Relaxed molecules: computed positions (Å); atoms in the order of the SMILES, hydrogens last

O=C(COO)NCCO:

atom,x (Å),y (Å),z (Å)
O1,-0.233,-0.829,1.591
C2,-0.270,0.198,0.923
C3,-1.232,1.302,1.325
O4,-1.311,2.378,0.412
O5,-2.025,1.869,-0.751
N6,0.503,0.454,-0.139
C7,1.542,-0.448,-0.622
C8,1.037,-1.810,-1.086
O9,0.915,-2.747,-0.044
H10,-0.864,1.750,2.248
H11,-2.211,0.864,1.505
H12,-2.808,2.432,-0.722
H13,0.340,1.322,-0.618
H14,2.287,-0.602,0.160
H15,2.022,0.064,-1.455
H16,0.091,-1.673,-1.621
H17,1.761,-2.225,-1.788
H18,0.455,-2.299,0.681

Bonds of each atom but hydrogen, with their lengths:
O1: C2 1.226
C2: O1 1.226, C3 1.519, N6 1.338
C3: C2 1.519, O4 1.413, H10 1.090, H11 1.088
O4: C3 1.413, O5 1.457
O5: O4 1.457, H12 0.965
N6: C2 1.338, C7 1.458, H13 1.005
C7: N6 1.458, C8 1.525, H14 1.091, H15 1.089
C8: C7 1.525, O9 1.407, H16 1.095, H17 1.091
O9: C8 1.407, H18 0.968

Double bond: O1=C2

Angles: O1–C2–C3 119°, O1–C2–N6 125°, C3–C2–N6 116°, C2–C3–O4 115°, C3–O4–O5 106°, C2–N6–C7 124°, N6–C7–C8 115°, C7–C8–O9 113°

O=C(/C=C(\O)c1ccc(C(F)(F)F)cc1)CF:

atom,x (Å),y (Å),z (Å)
O1,3.312,1.962,-1.496
C2,2.300,1.633,-2.131
C3,1.182,0.953,-1.550
C4,1.204,0.625,-0.222
O5,2.232,0.930,0.555
C6,0.108,-0.072,0.475
C7,0.064,-0.048,1.870
C8,-0.963,-0.688,2.548
C9,-1.947,-1.361,1.833
C10,-3.022,-2.095,2.580
F11,-2.594,-3.295,2.998
F12,-4.103,-2.309,1.825
F13,-3.416,-1.425,3.667
C14,-1.908,-1.401,0.444
C15,-0.883,-0.756,-0.232
C16,2.282,1.989,-3.600
F17,1.128,1.563,-4.225
H18,0.327,0.727,-2.163
H19,2.888,1.401,-0.026
H20,0.834,0.476,2.415
H21,-1.002,-0.662,3.627
H22,-2.671,-1.932,-0.104
H23,-0.849,-0.803,-1.310
H24,2.358,3.070,-3.700
H25,3.138,1.521,-4.083

Bonds of each atom but hydrogen, with their lengths:
O1: C2 1.239
C2: O1 1.239, C3 1.432, C16 1.512
C3: C2 1.432, C4 1.368, H18 1.076
C4: C3 1.368, O5 1.324, C6 1.474
O5: C4 1.324, H19 0.995
C6: C4 1.474, C7 1.396, C15 1.396
C7: C6 1.396, C8 1.387, H20 1.079
C8: C7 1.387, C9 1.390, H21 1.080
C9: C8 1.390, C10 1.501, C14 1.390
C10: C9 1.501, F11 1.341, F12 1.336, F13 1.336
F11: C10 1.341
F12: C10 1.336
F13: C10 1.336
C14: C9 1.390, C15 1.387, H22 1.079
C15: C6 1.396, C14 1.387, H23 1.080
C16: C2 1.512, F17 1.380, H24 1.088, H25 1.089
F17: C16 1.380

Double bonds: O1=C2, C3=C4
Aromatic bonds: C6:C7, C6:C15, C7:C8, C8:C9, C9:C14, C14:C15

Angles: O1–C2–C3 124°, O1–C2–C16 116°, C3–C2–C16 120°, C2–C3–C4 120°, C3–C4–O5 122°, C3–C4–C6 124°, O5–C4–C6 114°, C4–C6–C7 119°, C4–C6–C15 121°, C7–C6–C15 119°, C6–C7–C8 120°, C7–C8–C9 120°, C8–C9–C10 119°, C8–C9–C14 121°, C10–C9–C14 120°, C9–C10–F11 111°, C9–C10–F12 112°, C9–C10–F13 112°, F11–C10–F12 107°, F11–C10–F13 107°, F12–C10–F13 108°, C9–C14–C15 120°, C6–C15–C14 120°, C2–C16–F17 112°

O=C(O)[C@@H]1C=C[C@@H](B(O)O)C=C1:

atom,x (Å),y (Å),z (Å)
O1,1.984,-0.109,-3.378
C2,1.868,-0.126,-2.180
O3,2.899,-0.381,-1.352
C4,0.572,0.109,-1.427
C5,0.736,1.190,-0.392
C6,0.336,1.059,0.874
C7,-0.367,-0.148,1.409
B8,-1.907,0.138,1.691
O9,-2.561,-0.661,2.575
O10,-2.599,1.120,1.049
C11,-0.306,-1.299,0.445
C12,0.095,-1.185,-0.821
H13,3.666,-0.534,-1.917
H14,-0.129,0.432,-2.200
H15,1.224,2.102,-0.710
H16,0.501,1.882,1.559
H17,0.085,-0.456,2.356
H18,-3.493,-0.443,2.633
H19,-2.041,1.618,0.447
H20,-0.647,-2.260,0.808
H21,0.086,-2.051,-1.470

Bonds of each atom but hydrogen, with their lengths:
O1: C2 1.204
C2: O1 1.204, O3 1.347, C4 1.517
O3: C2 1.347, H13 0.965
C4: C2 1.517, C5 1.506, C12 1.506, H14 1.092
C5: C4 1.506, C6 1.334, H15 1.082
C6: C5 1.334, C7 1.496, H16 1.083
C7: C6 1.496, B8 1.592, C11 1.503, H17 1.094
B8: C7 1.592, O9 1.359, O10 1.362
O9: B8 1.359, H18 0.959
O10: B8 1.362, H19 0.960
C11: C7 1.503, C12 1.333, H20 1.082
C12: C4 1.506, C11 1.333, H21 1.082

Double bonds: O1=C2, C5=C6, C11=C12

Angles: O1–C2–O3 123°, O1–C2–C4 125°, O3–C2–C4 112°, C2–C4–C5 111°, C2–C4–C12 110°, C5–C4–C12 112°, C4–C5–C6 123°, C5–C6–C7 124°, C6–C7–B8 112°, C6–C7–C11 112°, B8–C7–C11 107°, C7–B8–O9 118°, C7–B8–O10 123°, O9–B8–O10 119°, C7–C11–C12 124°, C4–C12–C11 123°

COC(COC(C)=O)(OC)c1ccccc1:

atom,x (Å),y (Å),z (Å)
C1,2.142,0.298,-1.896
O2,0.990,-0.259,-1.270
C3,0.899,-0.074,0.115
C4,0.790,1.403,0.505
O5,-0.449,1.935,0.040
C6,-0.416,2.756,-1.027
C7,-1.805,3.158,-1.415
O8,0.594,3.121,-1.572
O9,2.067,-0.489,0.784
C10,2.399,-1.857,0.592
C11,-0.325,-0.839,0.585
C12,-0.490,-1.063,1.952
C13,-1.608,-1.738,2.425
C14,-2.577,-2.190,1.535
C15,-2.418,-1.963,0.173
C16,-1.297,-1.289,-0.302
H17,2.074,1.383,-1.958
H18,3.051,0.013,-1.368
H19,2.159,-0.119,-2.899
H20,1.624,1.971,0.103
H21,0.778,1.477,1.588
H22,-2.268,3.699,-0.592
H23,-2.404,2.269,-1.604
H24,-1.766,3.785,-2.298
H25,2.497,-2.093,-0.467
H26,1.646,-2.511,1.032
H27,3.350,-2.009,1.092
H28,0.270,-0.721,2.642
H29,-1.722,-1.910,3.486
H30,-3.447,-2.715,1.901
H31,-3.168,-2.311,-0.524
H32,-1.169,-1.112,-1.359

Bonds of each atom but hydrogen, with their lengths:
C1: O2 1.425, H17 1.089, H18 1.089, H19 1.086
O2: C1 1.425, C3 1.400
C3: O2 1.400, C4 1.532, O9 1.409, C11 1.518
C4: C3 1.532, O5 1.426, H20 1.086, H21 1.086
O5: C4 1.426, C6 1.347
C6: O5 1.347, C7 1.497, O8 1.204
C7: C6 1.497, H22 1.088, H23 1.089, H24 1.084
O8: C6 1.204
O9: C3 1.409, C10 1.421
C10: O9 1.421, H25 1.089, H26 1.090, H27 1.085
C11: C3 1.518, C12 1.395, C16 1.391
C12: C11 1.395, C13 1.389, H28 1.082
C13: C12 1.389, C14 1.391, H29 1.081
C14: C13 1.391, C15 1.390, H30 1.080
C15: C14 1.390, C16 1.392, H31 1.081
C16: C11 1.391, C15 1.392, H32 1.079

Double bond: C6=O8
Aromatic bonds: C11:C12, C11:C16, C12:C13, C13:C14, C14:C15, C15:C16

Angles: C1–O2–C3 116°, O2–C3–C4 113°, O2–C3–O9 112°, O2–C3–C11 107°, C4–C3–O9 103°, C4–C3–C11 110°, O9–C3–C11 112°, C3–C4–O5 110°, C4–O5–C6 118°, O5–C6–C7 110°, O5–C6–O8 124°, C7–C6–O8 125°, C3–O9–C10 114°, C3–C11–C12 119°, C3–C11–C16 122°, C12–C11–C16 119°, C11–C12–C13 120°, C12–C13–C14 120°, C13–C14–C15 120°, C14–C15–C16 120°, C11–C16–C15 120°

CC(=O)C(=O)Cc1ccc(F)cc1:

atom,x (Å),y (Å),z (Å)
C1,-1.372,1.917,-2.491
C2,-0.277,0.973,-2.099
O3,-0.099,-0.114,-2.600
C4,0.685,1.462,-1.001
O5,0.655,2.622,-0.659
C6,1.603,0.430,-0.395
C7,0.818,-0.421,0.577
C8,0.533,0.066,1.853
C9,-0.204,-0.689,2.757
C10,-0.656,-1.935,2.360
F11,-1.365,-2.674,3.228
C12,-0.401,-2.446,1.102
C13,0.338,-1.676,0.209
H14,-1.976,1.466,-3.271
H15,-0.942,2.858,-2.829
H16,-1.982,2.149,-1.618
H17,2.402,0.963,0.117
H18,2.017,-0.195,-1.183
H19,0.892,1.044,2.144
H20,-0.428,-0.328,3.749
H21,-0.774,-3.422,0.832
H22,0.536,-2.051,-0.785

Bonds of each atom but hydrogen, with their lengths:
C1: C2 1.498, H14 1.085, H15 1.088, H16 1.090
C2: C1 1.498, O3 1.210, C4 1.540
O3: C2 1.210
C4: C2 1.540, O5 1.210, C6 1.508
O5: C4 1.210
C6: C4 1.508, C7 1.512, H17 1.088, H18 1.088
C7: C6 1.512, C8 1.395, C13 1.393
C8: C7 1.395, C9 1.389, H19 1.082
C9: C8 1.389, C10 1.384, H20 1.079
C10: C9 1.384, F11 1.342, C12 1.382
F11: C10 1.342
C12: C10 1.382, C13 1.392, H21 1.079
C13: C7 1.393, C12 1.392, H22 1.081

Double bonds: C2=O3, C4=O5
Aromatic bonds: C7:C8, C7:C13, C8:C9, C9:C10, C10:C12, C12:C13

Angles: C1–C2–O3 124°, C1–C2–C4 116°, O3–C2–C4 119°, C2–C4–O5 119°, C2–C4–C6 117°, O5–C4–C6 124°, C4–C6–C7 109°, C6–C7–C8 120°, C6–C7–C13 121°, C8–C7–C13 119°, C7–C8–C9 121°, C8–C9–C10 118°, C9–C10–F11 119°, C9–C10–C12 122°, F11–C10–C12 119°, C10–C12–C13 119°, C7–C13–C12 121°

N#CCCC(=O)/C=C\O:

atom,x (Å),y (Å),z (Å)
N1,0.836,-4.261,0.598
C2,0.836,-3.117,0.761
C3,0.810,-1.665,0.930
C4,-0.010,-1.002,-0.170
C5,-0.055,0.498,-0.009
O6,0.531,1.039,0.935
C7,-0.801,1.260,-0.986
C8,-0.875,2.609,-0.884
O9,-0.304,3.324,0.068
H10,1.831,-1.288,0.923
H11,0.395,-1.428,1.908
H12,-1.033,-1.381,-0.172
H13,0.402,-1.234,-1.154
H14,-1.301,0.760,-1.799
H15,-1.426,3.208,-1.598
H16,0.163,2.678,0.651

Bonds of each atom but hydrogen, with their lengths:
N1: C2 1.156
C2: N1 1.156, C3 1.462
C3: C2 1.462, C4 1.524, H10 1.088, H11 1.089
C4: C3 1.524, C5 1.509, H12 1.091, H13 1.092
C5: C4 1.509, O6 1.236, C7 1.446
O6: C5 1.236
C7: C5 1.446, C8 1.355, H14 1.077
C8: C7 1.355, O9 1.320, H15 1.083
O9: C8 1.320, H16 0.988

Double bonds: C5=O6, C7=C8
Triple bond: N1#C2

Angles: N1–C2–C3 178°, C2–C3–C4 111°, C3–C4–C5 112°, C4–C5–O6 120°, C4–C5–C7 118°, O6–C5–C7 122°, C5–C7–C8 120°, C7–C8–O9 125°